**Electron affinities of radicals (calculated, gas phase, 298.15 K, ±2 kJ/mol)**

| radical | anion | electron affinity (kJ/mol) |
| --- | --- | --- |
| [C]#Cc1ccc(C=C)nc1 | [C-]#Cc1ccc(C=C)nc1 | 329.5 |
| N#Cc1ccc(C(C[O])CO)cc1 | N#Cc1ccc(C(C[O-])CO)cc1 | 304.6 |
| COc1ccc(-c2ccc(CC[O])s2)cc1 | COc1ccc(-c2ccc(CC[O-])s2)cc1 | 225.1 |
| N#C[CH]NC(=O)C[N+](=O)[O-] | N#C[CH-]NC(=O)C[N+](=O)[O-] | 215.9 |
| N#CC[N]C(=O)C[N+](=O)[O-] | N#CC[N-]C(=O)C[N+](=O)[O-] | 393.0 |